Isomers, computed (gas phase, 298.15 K):

C8H17O2P (±0.009 eV)

{"isomer": "CO[C@@H]1CC[C@H](P(C)C)CO1", "delta_h_relative_to_the_lowest_isomer_listed_ev": 0.000}
{"isomer": "CO[C@@H]1CC[C@@H](P(C)C)CO1", "delta_h_relative_to_the_lowest_isomer_listed_ev": 0.012}

C6H14N2O4S (±0.01 eV)

{"isomer": "CO[C@@]1(O)CCC[C@H](S(N)(=O)=O)N1", "delta_h_relative_to_the_lowest_isomer_listed_ev": 0.000}
{"isomer": "CO[C@@]1(O)CCC[C@@H](S(N)(=O)=O)N1", "delta_h_relative_to_the_lowest_isomer_listed_ev": 0.036}

C11H17FN4 (±0.011 eV)

{"isomer": "C#C[C@@H]1N[C@@H]2NC[C@@]3(F)CCN[C@@]23[C@H](C)N1", "delta_h_relative_to_the_lowest_isomer_listed_ev": 0.000}
{"isomer": "C#C[C@@H]1N[C@@H]2NC[C@@]3(F)CCN[C@@]23[C@@H](C)N1", "delta_h_relative_to_the_lowest_isomer_listed_ev": 0.039}
{"isomer": "C#C[C@@H]1N[C@@H]2NC[C@]3(F)CCN[C@@]23[C@@H](C)N1", "delta_h_relative_to_the_lowest_isomer_listed_ev": 0.680}
{"isomer": "C#C[C@@H]1N[C@@H]2NC[C@]3(F)CCN[C@@]23[C@H](C)N1", "delta_h_relative_to_the_lowest_isomer_listed_ev": 0.784}

C7H11FO (±0.018 eV)

{"isomer": "C[C@@H]1C[C@@H](F)CCC1=O", "delta_h_relative_to_the_lowest_isomer_listed_ev": 0.000}
{"isomer": "C[C@@H]1CCC(=O)[C@@H](F)C1", "delta_h_relative_to_the_lowest_isomer_listed_ev": 0.185}
{"isomer": "C[C@@H]1CC[C@@H](CF)C1=O", "delta_h_relative_to_the_lowest_isomer_listed_ev": 0.257}
{"isomer": "CC[C@@H]1CC[C@@H](F)C1=O", "delta_h_relative_to_the_lowest_isomer_listed_ev": 0.418}
{"isomer": "C=C[C@@H]1CCC[C@@H](F)O1", "delta_h_relative_to_the_lowest_isomer_listed_ev": 0.840}
{"isomer": "C=CCC[C@@H](F)C(C)=O", "delta_h_relative_to_the_lowest_isomer_listed_ev": 0.967}
{"isomer": "C=C[C@@H]1CC[C@H](F)CO1", "delta_h_relative_to_the_lowest_isomer_listed_ev": 1.178}
{"isomer": "F[C@@H]1CCC[C@H]2OC[C@@H]12", "delta_h_relative_to_the_lowest_isomer_listed_ev": 1.244}
{"isomer": "F[C@@H]1C[C@@H](C2CC2)CO1", "delta_h_relative_to_the_lowest_isomer_listed_ev": 1.250}
{"isomer": "F[C@@H]1CO[C@@H](C2CC2)C1", "delta_h_relative_to_the_lowest_isomer_listed_ev": 1.538}
{"isomer": "CO[C@@]1(F)C[C@H]2CC[C@H]21", "delta_h_relative_to_the_lowest_isomer_listed_ev": 2.040}
{"isomer": "F[C@@H](CC1CC1)[C@H]1CO1", "delta_h_relative_to_the_lowest_isomer_listed_ev": 2.459}

C7H6F4N4O4 (±0.013 eV)

{"isomer": "N[C@@H]([C@H](F)C(=O)c1nc(NC(=O)O)no1)C(F)(F)F", "delta_h_relative_to_the_lowest_isomer_listed_ev": 0.000}
{"isomer": "N[C@@H]([C@@H](F)C(=O)c1nc(NC(=O)O)no1)C(F)(F)F", "delta_h_relative_to_the_lowest_isomer_listed_ev": 0.015}

C4H9N2P (±0.014 eV)

{"isomer": "N#CCC[P@@H]CN", "delta_h_relative_to_the_lowest_isomer_listed_ev": 0.000}
{"isomer": "CP(C)CN=C=N", "delta_h_relative_to_the_lowest_isomer_listed_ev": 0.077}
{"isomer": "CP(C)CC=[N+]=[N-]", "delta_h_relative_to_the_lowest_isomer_listed_ev": 1.043}

C4H6FNO2S (±0.008 eV)

{"isomer": "C[S@@](=O)/C=N\\C(=O)CF", "delta_h_relative_to_the_lowest_isomer_listed_ev": 0.000}
{"isomer": "C[S@@](=O)/C=N/C(=O)CF", "delta_h_relative_to_the_lowest_isomer_listed_ev": 0.163}

C5H6N6O2 (±0.02 eV)

{"isomer": "C[C@@H](O)N(C#N)C(=O)n1ncnn1", "delta_h_relative_to_the_lowest_isomer_listed_ev": 0.000}
{"isomer": "NNC(=O)/C(=N/O)c1cnncn1", "delta_h_relative_to_the_lowest_isomer_listed_ev": 1.415}
{"isomer": "CON(C#N)CC(=O)c1nnn[nH]1", "delta_h_relative_to_the_lowest_isomer_listed_ev": 2.277}